A distorted molecule, calculated positions (Å), relaxed positions (Å), forces (eV/Å, ±0.009) and work on the way back, half of force times distance (eV). Atoms in the order of the SMILES, hydrogens last

# C=C(/C=C\C(C)(C)C)C(=O)O

atom  x (Å)   y (Å)   z (Å)   x0 (Å)  y0 (Å)  z0 (Å)  Fx (eV/Å)  Fy (eV/Å)  Fz (eV/Å)  work (eV)
C1    -1.782  1.590   -0.343  -1.769  1.588   -0.444  5.021      3.782      -5.857     0.325
C2    -0.449  1.816   -0.600  -0.456  1.793   -0.600  -1.575     -2.467     2.840      0.034
C3    0.535   1.384   0.374   0.557   1.453   0.416   3.256      0.606      3.468      0.130
C4    0.830   0.161   0.959   0.844   0.265   0.962   1.404      3.704      0.862      0.204
C5    0.297   -1.199  0.652   0.357   -1.137  0.675   3.062      1.522      1.096      0.152
C6    -0.654  -1.544  1.726   -0.669  -1.539  1.740   1.565      -2.026     2.782      0.003
C7    1.572   -2.021  0.800   1.575   -2.060  0.802   -1.075     -1.151     -2.304     0.019
C8    -0.249  -1.388  -0.708  -0.238  -1.334  -0.718  0.236      1.360      -2.532     0.051
C9    0.115   2.421   -1.744  0.060   2.515   -1.792  -0.295     3.905      -4.109     0.290
O10   1.265   2.809   -1.951  1.211   2.844   -1.935  -2.557     -1.447     0.528      0.048
O11   -0.984  2.800   -2.728  -0.884  2.777   -2.721  3.808      0.014      0.182      0.191
H12   -2.351  1.943   -1.131  -2.475  1.893   -1.202  -1.756     0.545      -1.134     0.136
H13   -2.162  1.051   0.343   -2.145  1.112   0.450   -2.184     -3.351     5.123      0.153
H14   1.185   2.322   0.852   1.146   2.299   0.752   -1.621     -2.468     -1.440     0.132
H15   1.719   0.246   1.852   1.597   0.295   1.745   -2.733     -0.400     -2.553     0.293
H16   -0.245  -1.463  2.825   -0.252  -1.435  2.742   -0.410     0.021      -2.189     0.093
H17   -1.458  -0.916  1.665   -1.561  -0.916  1.678   -2.379     1.378      -0.023     0.122
H18   -0.940  -2.584  1.608   -0.967  -2.580  1.602   -0.419     -0.187     0.053      0.005
H19   2.306   -1.812  0.027   2.327   -1.818  0.050   -0.077     0.163      -0.195     -0.004
H20   2.046   -1.928  1.708   2.036   -1.967  1.786   0.772      0.300      2.165      0.075
H21   1.234   -3.030  0.668   1.277   -3.100  0.665   0.298      -0.957     0.015      0.040
H22   0.456   -0.974  -1.548  0.416   -0.916  -1.485  -1.103     -0.552     1.674      0.059
H23   -0.267  -2.451  -0.883  -0.347  -2.402  -0.913  -0.665     -0.379     -0.257     0.021
H24   -1.227  -0.864  -0.860  -1.217  -0.876  -0.822  0.717      -0.898     0.080      0.010
H25   -0.440  3.252   -3.466  -0.425  3.241   -3.432  -1.292     -1.017     1.724      0.025

Sum of the work: 2.605 eV. Energy above the relaxed shape: 2.765 eV